# Isomers (calculated, isolated molecules, 298.15 K)

## C10H17NO (±0.2 kcal/mol)

isomer: relative enthalpy (kcal/mol)
- C=CCC(=C)CO/C=C/N(C)C: 0.0
- C=CCC(=C)CO/C=C\N(C)C: 0.7

## C9H14O2 (±0.2 kcal/mol)

- COC(=O)C/C=C/CC1CC1: 0.0
- COC(=O)C/C=C\CC1CC1: 1.2

## C12H13NO (±0.2 kcal/mol)

- C=CO[C@@H](C=C)/C=C/c1ccncc1: 0.0
- C=CO[C@@H](C=C)/C=C\c1ccncc1: 0.7

## C15H19N3O2 (±0.3 kcal/mol)

- C=Cc1cncc(NC(=O)N[C@@H]2COC[C@@H]3CC[C@@H]32)c1: 0.0
- C=Cc1cncc(NC(=O)N[C@@H]2COC[C@H]3CC[C@H]32)c1: 2.1
- C=Cc1cncc(NC(=O)N[C@@H]2COC[C@H]3CC[C@@H]32)c1: 6.6
- C=Cc1cncc(NC(=O)N[C@@H]2COC[C@@H]3CC[C@H]32)c1: 7.9

## C14H24N4O2 (±0.3 kcal/mol)

- C=C[C@@H]1CCC[C@@H]2[C@@H]1[C@H](NC)OC[C@H](C#N)[C@@]2(N)NO: 0.0
- C=C[C@@H]1CCC[C@@H]2[C@@H]1[C@H](NC)OC[C@@H](C#N)[C@]2(N)NO: 2.9
- C=C[C@@H]1CCC[C@@H]2[C@@H]1[C@@H](NC)OC[C@@H](C#N)[C@]2(N)NO: 2.9
- C=C[C@@H]1CCC[C@@H]2[C@H]1[C@@H](NC)OC[C@H](C#N)[C@]2(N)NO: 5.0

## C12H11N7 (±0.8 kcal/mol)

- N#Cc1cnnc(/C=C/[C@@H]2CCc3n[nH]nc3C2)n1: 0.0
- c1cnnc(CCCc2nnnc3nccnc23)c1: 7.4

## C10H12FNO (±0.2 kcal/mol)

- N[C@@H](Cc1ccc(F)cc1)[C@H]1CO1: 0.0
- N[C@@H](Cc1ccc(F)cc1)[C@@H]1CO1: 0.2

## C12H20N4O3 (±0.3 kcal/mol)

- C[C@@H]1[C@@H](C(=O)Nc2ncc[nH]2)OC[C@]1(CO)N(C)C: 0.0
- C[C@@H]1[C@H](C(=O)Nc2ncc[nH]2)OC[C@@]1(CO)N(C)C: 0.2
- C[C@@H]1[C@@H](C(=O)Nc2ncc[nH]2)OC[C@@]1(CO)N(C)C: 0.7
- C[C@@H]1[C@H](C(=O)Nc2ncc[nH]2)OC[C@]1(CO)N(C)C: 0.9